Enthalpies of isomers (computed, isolated molecules, 298.15 K, ±0.01 eV)

C13H15F3O:

isomer: enthalpy above the lowest of these (eV)
CC(C)C/C(O)=C/c1ccc(C(F)(F)F)cc1: 0.000
CC(C)C/C(O)=C\c1ccc(C(F)(F)F)cc1: 0.085

C10H18FNS:

CS[C@@H]1C[C@@H]2C[C@H](F)C[C@H]2CCN1: 0.005
CS[C@@H]1C[C@@H]2C[C@@H](F)C[C@H]2CCN1: 0.000
CS[C@@H]1C[C@@H]2C[C@H](F)C[C@@H]2CCN1: 0.098
CS[C@@H]1C[C@@H]2C[C@@H](F)C[C@@H]2CCN1: 0.039

C11H18OS:

C1C[C@@H]2CCC[C@@]23CSCO[C@@H]3C1: 0.000
C1C[C@@H]2CCC[C@]23CSCO[C@H]3C1: 0.742
C1C[C@@H]2CCC[C@@]23CSCO[C@H]3C1: 0.171
C1C[C@@H]2CCC[C@]23CSCO[C@@H]3C1: 0.161

C9H20N3O2P:

CP(C)[C@@]1(N)O[C@@H]2C[C@@H](N)[C@@H]2CN1CO: 0.000
CP(C)[C@@]1(N)O[C@@H]2C[C@H](N)[C@@H]2CN1CO: 0.056
CP(C)[C@@]1(N)O[C@@H]2C[C@@H](N)[C@H]2CN1CO: 0.512
CP(C)[C@@]1(N)O[C@@H]2C[C@H](N)[C@H]2CN1CO: 0.445

C9H17NO2:

CO[C@@H]1NC[C@H]2CCCC[C@@H]2O1: 0.056
CO[C@@H]1NC[C@@H]2CCCC[C@H]2O1: 0.000
CO[C@@H]1NC[C@@H]2CCCC[C@@H]2O1: 0.348
CO[C@@H]1NC[C@H]2CCCC[C@H]2O1: 0.008

C8H14BrNS:

Br[C@@H]1CC[C@H]2CCSC[C@H]2N1: 0.097
Br[C@@H]1CC[C@@H]2CCSC[C@H]2N1: 0.000
Br[C@@H]1CC[C@@H]2CCSC[C@@H]2N1: 0.390
Br[C@@H]1CC[C@H]2CCSC[C@@H]2N1: 0.275

C8H16FNO:

CO/C(CF)=N/CC(C)(C)C: 0.000
CO/C(CF)=N\CC(C)(C)C: 0.125

C17H27N2O4P:

COC(=O)[C@@H]1C[C@@H]2C[C@]2(OCc2c(P(C)C)c[nH]c2CCO)CN1: 0.000
COC(=O)[C@@H]1C[C@H]2C[C@@]2(OCc2c(P(C)C)c[nH]c2CCO)CN1: 0.229